Computed bond dissociation enthalpies (isolated molecules, 298.15 K, ±0.02 eV):

Oc1ncccc1C1CC1:

bond	radicals formed	bond dissociation enthalpy (eV)
O-H	[O]c1ncccc1C1CC1 + [H]	4.037
C-H	Oc1ncccc1[C]1CC1 + [H]	4.219
C-H	Oc1ncccc1C1[CH]C1 + [H]	4.707
C-H	Oc1n[c]ccc1C1CC1 + [H]	4.722
C-H	Oc1ncc[c]c1C1CC1 + [H]	4.858
C-O	[OH] + [c]1ncccc1C1CC1	4.913
C-C	Oc1[c]cccn1 + [CH]1CC1	4.959
C-H	Oc1nc[c]cc1C1CC1 + [H]	4.960

CCC=Cc1ccccc1:

bond	radicals formed	bond dissociation enthalpy (eV)
C-C	[CH3] + [CH2]C=Cc1ccccc1	3.059
C-H	C[CH]C=Cc1ccccc1 + [H]	3.460
C-C	[CH2]C + [CH]=Cc1ccccc1	4.350
C-H	[CH2]CC=Cc1ccccc1 + [H]	4.406
C-H	CCC=[C]c1ccccc1 + [H]	4.509
C-H	CC[C]=Cc1ccccc1 + [H]	4.673
C-H	CCC=Cc1[c]cccc1 + [H]	4.854
C-H	CCC=Cc1c[c]ccc1 + [H]	4.876
C-H	CCC=Cc1cc[c]cc1 + [H]	4.899
C-C	[CH]=CCC + [c]1ccccc1	5.063

CCc1cc(Br)c(-c2ccccc2)o1:

bond	radicals formed	bond dissociation enthalpy (eV)
C-C	[CH3] + [CH2]c1cc(Br)c(-c2ccccc2)o1	3.192
C-H	C[CH]c1cc(Br)c(-c2ccccc2)o1 + [H]	3.624
C-Br	CCc1c[c]c(-c2ccccc2)o1 + [Br]	3.724
C-H	[CH2]Cc1cc(Br)c(-c2ccccc2)o1 + [H]	4.457
C-H	CCc1cc(Br)c(-c2[c]cccc2)o1 + [H]	4.855
C-C	[CH2]C + Brc1c[c]oc1-c1ccccc1	4.875
C-H	CCc1cc(Br)c(-c2c[c]ccc2)o1 + [H]	4.884
C-H	CCc1cc(Br)c(-c2cc[c]cc2)o1 + [H]	4.899
C-H	CCc1[c]c(Br)c(-c2ccccc2)o1 + [H]	5.247
C-C	CCc1cc(Br)[c]o1 + [c]1ccccc1	5.595

CC(C)CC1C(C)CCC1F:

bond	radicals formed	bond dissociation enthalpy (eV)
C-C	[CH2]C(C)C + CC1[CH]C(F)CC1	3.782
C-C	C[CH]C + [CH2]C1C(C)CCC1F	3.786
C-C	CC(C)CC1[CH]CCC1F + [CH3]	3.797
C-C	[CH3] + C[CH]CC1C(C)CCC1F	3.826
C-H	CC(C)C[C]1C(C)CCC1F + [H]	4.108
C-H	C[C]1CCC(F)C1CC(C)C + [H]	4.157
C-H	C[C](C)CC1C(C)CCC1F + [H]	4.214
C-H	CC(C)CC1C(C)[CH]CC1F + [H]	4.215
C-H	CC(C)CC1C(F)[CH]CC1C + [H]	4.224
C-H	CC(C)CC1[C](F)CCC1C + [H]	4.269
C-H	CC(C)[CH]C1C(C)CCC1F + [H]	4.301
C-H	[CH2]C1CCC(F)C1CC(C)C + [H]	4.390
C-H	[CH2]C(C)CC1C(C)CCC1F + [H]	4.412
C-F	CC(C)CC1[CH]CCC1C + [F]	4.904

Nc1ccc(-c2cnco2)cc1:

bond	radicals formed	bond dissociation enthalpy (eV)
N-H	[NH]c1ccc(-c2cnco2)cc1 + [H]	3.872
C-N	[NH2] + [c]1ccc(-c2cnco2)cc1	4.549
C-H	Nc1c[c]c(-c2cnco2)cc1 + [H]	4.893
C-H	Nc1[c]cc(-c2cnco2)cc1 + [H]	4.920
C-H	Nc1ccc(-c2[c]nco2)cc1 + [H]	5.147
C-H	Nc1ccc(-c2cn[c]o2)cc1 + [H]	5.154
C-C	Nc1cc[c]cc1 + [c]1cnco1	5.644